## Conformers (calculated, isolated molecules, atoms numbered as in the SMILES, hydrogens last, ±0.4 kJ/mol)

### C#CC[C@H]1C(=O)N[C@H]1Cc1ccccc1

conformer,shape,relative energy (kJ/mol)
1,C2-C3-C4-C5 -174°; N7-C8-C9-C10 -67°; C8-C9-C10-C11 -85°,0.0
2,C2-C3-C4-C5 -39°; N7-C8-C9-C10 -65°; C8-C9-C10-C11 -86°,7.2
3,C2-C3-C4-C5 -44°; N7-C8-C9-C10 176°; C8-C9-C10-C11 66°,7.5
4,C2-C3-C4-C5 172°; N7-C8-C9-C10 175°; C8-C9-C10-C11 -126°,9.0

### C#CC[C@H]1C(=O)N[C@@H]1Cc1ccccc1

conformer,shape,relative energy (kJ/mol)
1,C2-C3-C4-C5 -167°; N7-C8-C9-C10 67°; C8-C9-C10-C11 -95°,0.0
2,C2-C3-C4-C5 -169°; N7-C8-C9-C10 -173°; C8-C9-C10-C11 -77°,1.7
3,C2-C3-C4-C5 -55°; N7-C8-C9-C10 -170°; C8-C9-C10-C11 100°,2.5
4,C2-C3-C4-C5 -55°; N7-C8-C9-C10 66°; C8-C9-C10-C11 -96°,2.9
5,C2-C3-C4-C5 -169°; N7-C8-C9-C10 -60°; C8-C9-C10-C11 -97°,4.5

### CSCC(=O)OCBr

conformer,shape,relative energy (kJ/mol)
1,C1-S2-C3-C4 -66°; S2-C3-C4-O5 93°; C3-C4-O6-C7 171°; C4-O6-C7-Br8 -82°,0.0
2,C1-S2-C3-C4 70°; S2-C3-C4-O5 -88°; C3-C4-O6-C7 -177°; C4-O6-C7-Br8 -87°,1.0
3,C1-S2-C3-C4 70°; S2-C3-C4-O5 -19°; C3-C4-O6-C7 174°; C4-O6-C7-Br8 -84°,4.6
4,C1-S2-C3-C4 70°; S2-C3-C4-O5 -86°; C3-C4-O6-C7 -176°; C4-O6-C7-Br8 -179°,9.4
5,C1-S2-C3-C4 -83°; S2-C3-C4-O5 -101°; C3-C4-O6-C7 -175°; C4-O6-C7-Br8 171°,11.0

### O/N=C/c1cnon1

conformer,shape,relative energy (kJ/mol)
1,H9-O1-N2-C3 -180°; N2-C3-C4-C5 0°,0.0
2,H9-O1-N2-C3 180°; N2-C3-C4-C5 179°,17.2

### O/N=C\c1cnon1

conformer,shape,relative energy (kJ/mol)
1,H9-O1-N2-C3 -180°; N2-C3-C4-C5 0°,0.0
2,H9-O1-N2-C3 0°; N2-C3-C4-C5 180°; hydrogen bond O1-H···N8 1.84 Å,17.7
3,H9-O1-N2-C3 -180°; N2-C3-C4-C5 -180°,18.3

### C#CCC(=O)/C=C/CN(C)C

conformer,shape,relative energy (kJ/mol)
1,C2-C3-C4-O5 -117°; C3-C4-C6-C7 5°; C6-C7-C8-N9 131°; C7-C8-N9-C10 172°,0.0
2,C2-C3-C4-O5 -115°; C3-C4-C6-C7 3°; C6-C7-C8-N9 -127°; C7-C8-N9-C10 69°,1.3
3,C2-C3-C4-O5 129°; C3-C4-C6-C7 179°; C6-C7-C8-N9 11°; C7-C8-N9-C10 76°,1.5
4,C2-C3-C4-O5 -130°; C3-C4-C6-C7 -177°; C6-C7-C8-N9 -127°; C7-C8-N9-C10 67°,2.3
5,C2-C3-C4-O5 132°; C3-C4-C6-C7 -175°; C6-C7-C8-N9 -129°; C7-C8-N9-C10 -170°,2.5